## Geometry and vibrations, computed (gas phase, Å, at the energy minimum)

### CC(C)(C)[C@@]1(Cc2cncc3ncncc23)CCCCS1, C17H23N3S

44
C17H23N3S
H 2.445 1.920 3.081
C -2.989 0.409 0.113
H 0.939 -1.165 1.565
H 1.168 0.752 3.384
H -3.896 -0.127 -0.175
C 0.038 -2.581 -2.628
H -1.160 -4.374 -2.697
C 0.863 -0.671 0.594
H 2.529 0.332 2.336
H 1.138 3.761 2.098
C -2.053 0.464 -1.078
C 2.138 2.158 0.383
H 1.686 2.717 -0.436
H -0.305 3.378 1.158
C 0.387 2.994 1.905
H -1.810 -0.543 -1.418
H 1.888 0.148 -1.862
C 0.082 0.661 0.823
C -1.096 0.458 1.797
H 1.881 -0.423 0.302
H 1.113 -1.558 -5.513
H -3.037 -0.351 2.121
H -0.713 -0.052 2.684
H -0.154 2.833 2.836
H -3.280 1.424 0.395
H -2.502 0.998 -1.915
C 0.340 -1.684 -0.388
N 0.216 -2.565 -3.979
C -2.330 -0.289 1.292
N -0.899 -3.742 -0.753
C -0.722 -3.627 -2.048
C -0.359 -2.787 0.046
N 1.590 -0.620 -3.729
C 0.591 -1.603 -1.785
C 1.096 1.721 1.421
H -1.439 1.440 2.120
C 0.961 -1.596 -4.443
H 2.695 1.323 -0.040
C 1.848 1.132 2.622
S -0.537 1.395 -0.746
C 1.395 -0.626 -2.433
H -0.519 -2.934 1.108
H 2.863 2.812 0.869
H -2.090 -1.313 1.013

Frequencies (harmonic, cm-1): 28, 52, 65, 93, 117, 154, 162, 184, 203, 217, 234, 240, 254, 256, 279, 302, 325, 344, 353, 371, 382, 399, 422, 428, 448, 461, 480, 482, 501, 537, 546, 562, 626, 631, 688, 696, 736, 796, 804, 813, 827, 846, 887, 892, 895, 923, 930, 941, 948, 951, 964, 977, 978, 991, 1003, 1014, 1040, 1050, 1057, 1085, 1098, 1121, 1132, 1159, 1180, 1200, 1211, 1246, 1249, 1256, 1270, 1283, 1285, 1301, 1311, 1338, 1344, 1355, 1379, 1380, 1393, 1398, 1406, 1406, 1414, 1426, 1434, 1470, 1471, 1476, 1484, 1488, 1492, 1498, 1501, 1503, 1508, 1518, 1521, 1528, 1596, 1620, 1647, 3028, 3030, 3036, 3038, 3041, 3047, 3048, 3053, 3076, 3095, 3101, 3102, 3108, 3108, 3112, 3118, 3121, 3124, 3130, 3164, 3180, 3192, 3198
Zero-point energy: 10.255 eV
Entropy at 298.15 K (vibrations below 60 cm^-1 counted as 60): 576.1 J/(mol K)
Rotational constants (GHz): 0.479, 0.237, 0.209

### c1cc2c[nH]cc2nn1, C6H5N3

14
C6H5N3
C 1.289 0.161 -1.933
N 2.064 -0.707 -1.191
H -1.858 -0.096 2.504
H -2.285 1.225 0.441
H 1.708 0.381 -2.903
C 0.106 0.710 -1.527
C -1.417 0.608 0.577
N 1.693 -1.069 -0.005
H -0.447 1.384 -2.165
H 0.244 -1.440 2.529
C -0.332 0.337 -0.240
C 0.520 -0.567 0.474
N -1.219 -0.104 1.729
C -0.067 -0.822 1.708

Frequencies (harmonic, cm-1): 209, 239, 414, 419, 563, 594, 613, 625, 659, 668, 758, 768, 804, 833, 908, 938, 978, 1018, 1081, 1141, 1184, 1241, 1245, 1299, 1344, 1432, 1435, 1496, 1533, 1571, 1646, 3193, 3215, 3280, 3289, 3667
Zero-point energy: 2.870 eV
Entropy at 298.15 K (vibrations below 60 cm^-1 counted as 60): 327.1 J/(mol K)
Rotational constants (GHz): 4.072, 1.684, 1.191

### C[C@@H]([C@@H]1CCCC[C@H]1C(F)F)C(F)(F)F, C10H15F5

30
C10H15F5
C 2.467 0.641 0.938
H 3.353 1.256 1.100
H -2.197 0.763 1.467
F -1.212 0.136 -2.985
C 2.401 0.170 -0.507
C -1.277 1.345 1.507
F -0.870 -1.956 -2.600
H -0.878 -2.562 -0.060
H 1.169 -1.558 -0.174
H -2.616 -2.319 -0.219
F -1.463 2.455 0.738
H 1.107 -0.941 -1.814
H -2.262 0.121 -0.556
H 0.008 -0.300 1.697
H 2.557 -0.227 1.599
C 1.136 -0.640 -0.768
C -1.683 -1.844 0.080
C -0.122 0.156 -0.411
H -1.753 -1.613 1.140
H -0.116 1.072 -1.008
C -0.043 0.592 1.064
F -2.864 -1.162 -2.511
C 1.216 1.426 1.308
H 1.253 1.736 2.351
H 2.411 1.040 -1.171
H 1.160 2.334 0.702
H 3.279 -0.428 -0.755
F -1.137 1.772 2.791
C -1.440 -0.576 -0.733
C -1.584 -0.890 -2.210

Frequencies (harmonic, cm-1): 39, 62, 87, 96, 122, 142, 177, 219, 230, 252, 270, 282, 306, 331, 361, 418, 442, 484, 489, 529, 559, 585, 649, 685, 724, 792, 806, 853, 864, 899, 911, 953, 997, 1008, 1038, 1061, 1080, 1084, 1100, 1111, 1135, 1161, 1169, 1180, 1201, 1222, 1246, 1274, 1283, 1311, 1330, 1334, 1345, 1366, 1378, 1384, 1392, 1401, 1408, 1415, 1421, 1428, 1444, 1493, 1494, 1500, 1511, 1512, 1518, 3020, 3024, 3026, 3030, 3042, 3051, 3059, 3061, 3081, 3085, 3098, 3106, 3110, 3135, 3142
Zero-point energy: 6.721 eV
Entropy at 298.15 K (vibrations below 60 cm^-1 counted as 60): 499.6 J/(mol K)
Rotational constants (GHz): 0.812, 0.416, 0.332